Calculated positions (Å) and forces (eV/Å, ±0.009), one bond to hydrogen stretched or pressed. Atoms in the order of the SMILES, hydrogens last

| molecule | bond | relaxed length (Å) | length (Å) | force on H, away from its neighbour (eV/Å) | energy above the relaxed shape (eV) |
| --- | --- | --- | --- | --- | --- |
| OB(O)C[SiH2]Cc1ccccc1 | C11–H24 | 1.09 | 1.41 | -4.75 | 1.04 |
| C#CC/C=[O+]/[O-] | C3–H8 | 1.08 | 1.00 | 3.72 | 0.15 |
| COc1ccc(CC(N)(O)O)cc1 | C1–H15 | 1.09 | 1.20 | -2.57 | 0.16 |
| OCC[C@H](CO)C1CC1 | C7–H19 | 1.08 | 0.95 | 6.62 | 0.38 |
| C=C[C@H](COC)C[C@@H](C#N)C=C | C1–H14 | 1.08 | 1.31 | -4.15 | 0.55 |
| O=[N+]([O-])c1ccc([C@H]2CCC=C[C@@H]2Cl)cc1 | C10–H23 | 1.10 | 1.01 | 3.69 | 0.15 |

OB(O)C[SiH2]Cc1ccccc1:

{"atoms": ["O", "B", "O", "C", "Si", "C", "C", "C", "C", "C", "C", "C", "H", "H", "H", "H", "H", "H", "H", "H", "H", "H", "H", "H", "H"],
 "positions": [[1.45, -1.35, 3.72], [0.35, -1.82, 3.04], [-0.87, -1.54, 3.57], [0.43, -2.57, 1.67], [0.62, -1.38, 0.23], [-0.77, -0.12, 0.2], [-0.58, 0.86, -0.93], [0.2, 2.0, -0.75], [0.42, 2.89, -1.8], [-0.14, 2.64, -3.05], [-0.91, 1.5, -3.24], [-1.13, 0.62, -2.19], [2.28, -1.55, 3.28], [-0.79, -1.04, 4.39], [1.29, -3.25, 1.63], [-0.47, -3.16, 1.51], [0.63, -2.12, -1.05], [1.9, -0.66, 0.37], [-0.8, 0.4, 1.16], [-1.72, -0.65, 0.09], [0.63, 2.21, 0.22], [1.02, 3.77, -1.64], [0.03, 3.32, -3.87], [-1.48, 1.23, -4.5], [-1.73, -0.27, -2.34]],
 "forces": [[-0.03, -0.01, 0.0], [0.01, 0.02, 0.01], [0.01, 0.01, 0.02], [-0.01, 0.0, 0.01], [0.02, -0.01, 0.0], [-0.03, -0.02, 0.01], [0.05, 0.11, -0.05], [0.01, -0.02, 0.05], [-0.03, -0.06, 0.03], [-0.11, 0.02, -0.37], [-1.63, -0.77, -3.62], [-0.19, -0.16, -0.29], [0.01, 0.0, 0.0], [0.0, -0.02, -0.02], [-0.01, 0.01, 0.0], [0.0, 0.0, 0.0], [0.0, 0.0, -0.01], [0.0, 0.0, 0.0], [0.0, 0.0, -0.02], [0.01, 0.0, 0.01], [-0.01, 0.0, -0.01], [-0.02, -0.02, -0.02], [0.0, 0.0, 0.02], [1.92, 0.9, 4.25], [0.01, 0.01, 0.02]]}

C#CC/C=[O+]/[O-]:

{"atoms": ["C", "C", "C", "C", "O", "O", "H", "H", "H", "H"],
 "positions": [[1.78, -0.49, -1.63], [1.04, -0.57, -0.68], [0.12, -0.64, 0.45], [-0.93, 0.42, 0.35], [-1.11, 1.16, 1.36], [-2.07, 2.11, 1.28], [2.44, -0.42, -2.45], [0.6, -0.54, 1.32], [-0.37, -1.62, 0.46], [-1.54, 0.6, -0.53]],
 "forces": [[-0.02, 0.0, 0.03], [0.02, 0.0, -0.11], [-1.75, -0.37, -3.01], [-0.06, -0.01, -0.08], [0.02, -0.02, 0.0], [-0.01, 0.01, 0.0], [0.0, 0.0, 0.0], [1.82, 0.39, 3.22], [-0.03, 0.0, -0.06], [0.0, 0.01, 0.01]]}

COc1ccc(CC(N)(O)O)cc1:

{"atoms": ["C", "O", "C", "C", "C", "C", "C", "C", "N", "O", "O", "C", "C", "H", "H", "H", "H", "H", "H", "H", "H", "H", "H", "H", "H", "H"],
 "positions": [[-3.12, 2.9, -1.25], [-2.51, 2.58, -0.01], [-1.42, 1.78, -0.04], [-0.88, 1.23, -1.2], [0.25, 0.42, -1.11], [0.85, 0.13, 0.11], [2.05, -0.77, 0.18], [1.74, -2.17, 0.69], [0.65, -2.87, 0.03], [1.4, -2.07, 2.05], [2.9, -2.92, 0.49], [0.29, 0.69, 1.26], [-0.83, 1.5, 1.19], [-3.95, 3.54, -1.02], [-3.51, 1.91, -1.8], [-2.42, 3.42, -1.91], [-1.31, 1.44, -2.17], [0.67, 0.01, -2.02], [2.81, -0.36, 0.85], [2.5, -0.88, -0.81], [0.91, -3.07, -0.92], [-0.18, -2.28, 0.01], [0.86, -2.83, 2.25], [2.73, -3.81, 0.81], [0.74, 0.48, 2.22], [-1.26, 1.93, 2.08]],
 "forces": [[-0.7, -1.94, -0.92], [-0.08, 0.0, -0.18], [0.05, -0.03, 0.0], [-0.04, 0.02, -0.01], [0.02, -0.01, 0.01], [0.01, -0.01, 0.01], [0.02, 0.03, 0.0], [-0.03, -0.02, 0.0], [-0.03, 0.01, -0.01], [0.01, 0.03, -0.01], [0.02, 0.01, 0.0], [0.02, 0.0, 0.02], [-0.03, 0.03, 0.01], [-0.04, -0.09, -0.03], [0.83, 2.14, 1.16], [-0.02, -0.1, -0.04], [0.0, 0.0, 0.0], [0.0, 0.0, 0.0], [-0.02, -0.01, -0.01], [0.0, 0.0, 0.01], [0.0, 0.0, 0.0], [0.02, -0.01, 0.0], [-0.01, -0.02, 0.0], [-0.01, -0.02, 0.0], [-0.01, 0.0, -0.02], [0.01, -0.01, -0.01]]}

OCC[C@H](CO)C1CC1:

{"atoms": ["O", "C", "C", "C", "C", "O", "C", "C", "C", "H", "H", "H", "H", "H", "H", "H", "H", "H", "H", "H", "H", "H", "H"],
 "positions": [[-1.34, 2.02, 1.74], [-0.15, 2.07, 0.99], [-0.28, 1.52, -0.42], [-0.38, 0.0, -0.58], [-1.64, -0.63, 0.02], [-1.6, -0.72, 1.45], [0.86, -0.72, -0.11], [1.21, -2.06, -0.7], [2.03, -0.85, -1.04], [-1.54, 1.09, 1.91], [0.67, 1.56, 1.53], [0.13, 3.12, 0.93], [-1.15, 1.99, -0.88], [0.6, 1.84, -0.99], [-0.47, -0.19, -1.66], [-2.51, -0.03, -0.21], [-1.78, -1.63, -0.39], [-0.92, -1.34, 1.69], [1.08, -0.6, 0.81], [0.55, -2.44, -1.48], [1.65, -2.81, -0.07], [1.93, -0.43, -2.03], [3.03, -0.78, -0.62]],
 "forces": [[0.0, 0.03, 0.0], [0.0, 0.01, 0.0], [0.01, 0.0, -0.01], [-0.04, -0.03, -0.14], [-0.01, 0.02, -0.02], [0.01, 0.02, 0.01], [-1.48, -0.77, -6.16], [-0.03, -0.01, -0.08], [-0.02, -0.01, -0.06], [-0.01, -0.03, 0.0], [0.02, -0.01, 0.01], [0.0, -0.01, 0.01], [0.0, 0.0, 0.0], [-0.01, 0.0, 0.0], [-0.02, 0.02, 0.01], [0.02, -0.01, 0.01], [0.0, -0.01, -0.01], [0.01, -0.03, 0.01], [1.55, 0.81, 6.39], [0.02, 0.01, 0.01], [0.01, 0.0, 0.02], [0.0, -0.01, -0.01], [-0.01, 0.0, 0.01]]}

C=C[C@H](COC)C[C@@H](C#N)C=C:

{"atoms": ["C", "C", "C", "C", "O", "C", "C", "C", "C", "N", "C", "C", "H", "H", "H", "H", "H", "H", "H", "H", "H", "H", "H", "H", "H", "H", "H"],
 "positions": [[0.52, -2.86, 0.64], [1.04, -1.69, 0.26], [0.27, -0.58, -0.38], [0.79, -0.35, -1.79], [0.02, 0.66, -2.4], [0.45, 0.91, -3.72], [0.39, 0.72, 0.43], [-0.12, 0.58, 1.88], [0.17, 1.82, 2.61], [0.39, 2.81, 3.16], [-1.58, 0.23, 1.95], [-2.54, 1.0, 2.46], [1.12, -3.63, 1.09], [-0.75, -3.11, 0.47], [2.1, -1.52, 0.42], [-0.78, -0.87, -0.46], [1.85, -0.06, -1.76], [0.72, -1.28, -2.36], [1.5, 1.25, -3.73], [0.37, 0.02, -4.34], [-0.18, 1.7, -4.12], [-0.16, 1.51, -0.07], [1.44, 1.02, 0.46], [0.45, -0.21, 2.37], [-1.83, -0.74, 1.54], [-3.57, 0.67, 2.46], [-2.32, 1.97, 2.88]],
 "forces": [[-3.56, -0.65, -0.51], [-0.33, -0.06, -0.04], [0.03, 0.07, -0.04], [-0.01, -0.01, 0.02], [0.01, -0.01, 0.02], [0.0, 0.04, -0.02], [0.03, -0.01, 0.01], [0.0, 0.05, 0.03], [-0.03, -0.11, -0.06], [0.02, 0.08, 0.04], [0.0, -0.02, 0.0], [0.0, 0.0, 0.0], [-0.18, -0.08, -0.01], [4.03, 0.82, 0.54], [0.0, -0.05, 0.02], [0.0, -0.03, 0.01], [0.0, 0.0, 0.0], [0.0, 0.0, 0.0], [0.0, 0.0, 0.0], [0.0, -0.01, -0.01], [0.0, -0.01, 0.0], [-0.01, 0.0, 0.0], [-0.01, 0.0, 0.0], [0.0, 0.0, 0.0], [0.0, 0.01, 0.01], [0.01, 0.01, 0.0], [-0.01, -0.01, -0.01]]}

O=[N+]([O-])c1ccc([C@H]2CCC=C[C@@H]2Cl)cc1:

{"atoms": ["O", "N", "O", "C", "C", "C", "C", "C", "C", "C", "C", "C", "C", "Cl", "C", "C", "H", "H", "H", "H", "H", "H", "H", "H", "H", "H", "H", "H"],
 "positions": [[-0.2, -5.15, 1.96], [0.1, -4.09, 2.48], [0.45, -3.96, 3.65], [0.04, -2.88, 1.65], [0.37, -1.66, 2.22], [0.32, -0.52, 1.42], [-0.06, -0.6, 0.08], [-0.12, 0.63, -0.78], [-1.04, 1.71, -0.2], [-1.23, 2.84, -1.2], [0.08, 3.28, -1.78], [1.2, 2.57, -1.68], [1.26, 1.24, -1.01], [2.26, 0.12, -2.0], [-0.38, -1.85, -0.46], [-0.33, -3.0, 0.32], [0.66, -1.61, 3.25], [0.57, 0.43, 1.85], [-0.5, 0.35, -1.77], [-2.0, 1.26, 0.06], [-0.61, 2.1, 0.72], [-1.9, 2.53, -2.0], [-1.68, 3.62, -0.75], [0.1, 4.23, -2.31], [2.13, 2.94, -2.11], [1.8, 1.31, -0.06], [-0.66, -1.93, -1.5], [-0.58, -3.97, -0.08]],
 "forces": [[0.01, 0.02, 0.01], [-0.01, -0.03, 0.0], [0.0, 0.0, 0.0], [0.01, 0.04, 0.0], [0.0, -0.02, -0.02], [0.0, 0.0, 0.0], [0.01, -0.01, 0.01], [0.01, 0.02, 0.04], [0.04, -0.06, -0.04], [1.53, -2.7, -1.52], [0.09, -0.06, -0.05], [-0.05, 0.05, -0.02], [-0.01, -0.02, -0.01], [0.0, 0.0, 0.0], [-0.01, -0.02, 0.01], [-0.01, 0.0, -0.03], [0.0, 0.0, 0.01], [0.0, 0.0, 0.0], [-0.01, 0.0, -0.02], [0.0, 0.0, 0.0], [0.0, 0.01, 0.0], [0.02, -0.07, -0.06], [-1.64, 2.87, 1.65], [0.0, -0.01, 0.01], [0.01, 0.0, 0.01], [0.01, 0.0, 0.02], [0.0, 0.0, 0.0], [0.01, 0.02, 0.01]]}